# Calculated tautomers (isolated molecules, 298.15 K, from a machine-learned potential, ±2 kJ/mol)

tautomer A,tautomer B,ΔH (A to B) (kJ/mol),ΔG (A to B) (kJ/mol),B at equilibrium (%)
C=C(O)CCC(C)C#N,CC(=O)CCC(C)C#N,-50.4,-52.9,>99
CC(O)=CCC(C)C#N,CC(=O)CCC(C)C#N,-49.7,-50.1,>99
C=C(O)NCC(C#N)C(C)(C)C,CC(=O)NCC(C#N)C(C)(C)C,-106.5,-110.6,>99
CC(O)=NCC(C#N)C(C)(C)C,CC(=O)NCC(C#N)C(C)(C)C,-55.9,-58.2,>99
C=C(O)NCC(C#N)Oc1ccccc1,CC(=O)NCC(C#N)Oc1ccccc1,-108.6,-109.2,>99
CC(O)=NCC(C#N)Oc1ccccc1,CC(=O)NCC(C#N)Oc1ccccc1,-54.1,-54.6,>99
CC(=O)OC(C#N)C=[N+]([O-])O,CC(=O)OC(C#N)C[N+](=O)[O-],-54.0,-53.3,>99
C=C(O)OC(C#N)C=[N+]([O-])O,CC(=O)OC(C#N)C[N+](=O)[O-],-160.4,-165.4,>99
C=C(O)OC(C#N)C[N+](=O)[O-],CC(=O)OC(C#N)C[N+](=O)[O-],-111.2,-113.3,>99
C=C(O)OCC(C#N)C#N,CC(=O)OCC(C#N)C#N,-114.0,-114.8,>99
CC(C#N)C=C(O)O,CC(C#N)CC(=O)O,-103.1,-103.9,>99
CC(C#N)C=[N+]([O-])O,CC(C#N)C[N+](=O)[O-],-48.8,-48.5,>99
CC(C#N)=[N+]([O-])O,CC(C#N)[N+](=O)[O-],-31.7,-30.4,>99
CC(C)C(C#N)C=CO,CC(C)C(C#N)CC=O,-31.3,-33.5,>99
CCCC(C#N)=[N+]([O-])O,CCCC(C#N)[N+](=O)[O-],-27.6,-27.1,>99
COC(=O)C(C#N)CN=C(C)O,COC(=O)C(C#N)CNC(C)=O,-61.1,-58.9,>99
COC(O)=C(C#N)CN=C(C)O,COC(=O)C(C#N)CNC(C)=O,-119.6,-118.1,>99
C=C(O)NCC(C#N)=C(O)OC,COC(=O)C(C#N)CNC(C)=O,-184.9,-185.0,>99
C=C(O)NCC(C#N)C(=O)OC,COC(=O)C(C#N)CNC(C)=O,-105.6,-106.0,>99
COC(O)=CC(C#N)CCO,COC(=O)CC(C#N)CCO,-102.0,-101.2,>99